Conformers, computed (isolated molecules, atoms numbered as in the SMILES, hydrogens last, from a machine-learned potential, ±0.4 kJ/mol)

**N[C@@](O)(CCO)Cc1ccccc1**

conformer: shape | ΔE (kJ/mol)
1: H14-N1-C2-O3 65°; N1-C2-O3-H16 167°; N1-C2-C4-C5 60°; C2-C4-C5-O6 -64°; C4-C5-O6-H21 44°; hydrogen bond O6-H···N1 1.98 Å | 0.00
2: H14-N1-C2-O3 -73°; N1-C2-O3-H16 -42°; N1-C2-C4-C5 -170°; C2-C4-C5-O6 72°; C4-C5-O6-H21 -47°; hydrogen bond O6-H···O3 1.97 Å | 0.56
3: H14-N1-C2-O3 -54°; N1-C2-O3-H16 77°; N1-C2-C4-C5 -57°; C2-C4-C5-O6 -59°; C4-C5-O6-H21 -72°; hydrogen bond O3-H···O6 1.98 Å | 2.18
4: H14-N1-C2-O3 55°; N1-C2-O3-H16 160°; N1-C2-C4-C5 174°; C2-C4-C5-O6 59°; C4-C5-O6-H21 -177°; hydrogen bond O3-H···O6 1.92 Å | 3.21
5: H14-N1-C2-O3 56°; N1-C2-O3-H16 74°; N1-C2-C4-C5 -49°; C2-C4-C5-O6 -53°; C4-C5-O6-H21 -176°; hydrogen bond O3-H···O6 2.00 Å | 4.37

**C=C[C@@H](OC/C=C/OC(C)=O)B(O)O**

1: C1-C2-C3-O4 -12°; C2-C3-O4-C5 -78°; C3-O4-C5-C6 179°; O4-C5-C6-C7 -119°; C6-C7-O8-C9 -178°; hydrogen bond O14-H···O4 2.11 Å | 0.00
2: C1-C2-C3-O4 -9°; C2-C3-O4-C5 -102°; C3-O4-C5-C6 64°; O4-C5-C6-C7 -116°; C6-C7-O8-C9 -174°; hydrogen bond O14-H···O4 2.12 Å | 4.33
3: C1-C2-C3-O4 -4°; C2-C3-O4-C5 -158°; C3-O4-C5-C6 -173°; O4-C5-C6-C7 -116°; C6-C7-O8-C9 -2°; hydrogen bond O14-H···O4 2.26 Å | 21.90

**CC(=O)OC1=CCC[C@@H]1C(C)C**

1: C1-C2-O4-C5 -176°; C2-O4-C5-C6 -125°; C8-C9-C10-C11 62° | 0.00
2: C1-C2-O4-C5 -176°; C2-O4-C5-C6 -125°; C8-C9-C10-C11 73° | 0.54
3: C1-C2-O4-C5 179°; C2-O4-C5-C6 2°; C8-C9-C10-C11 -63° | 1.11
4: C1-C2-O4-C5 180°; C2-O4-C5-C6 11°; C8-C9-C10-C11 75° | 4.62
5: C1-C2-O4-C5 -179°; C2-O4-C5-C6 12°; C8-C9-C10-C11 160° | 5.26

**COC[C@@H](CC=O)c1ccco1**

1: C1-O2-C3-C4 178°; O2-C3-C4-C5 -56°; C3-C4-C5-C6 -69°; C4-C5-C6-O7 -5°; C3-C4-C8-C9 -19° | 0.00
2: C1-O2-C3-C4 -169°; O2-C3-C4-C5 64°; C3-C4-C5-C6 -63°; C4-C5-C6-O7 137°; C3-C4-C8-C9 118° | 2.44
3: C1-O2-C3-C4 -179°; O2-C3-C4-C5 56°; C3-C4-C5-C6 64°; C4-C5-C6-O7 -5°; C3-C4-C8-C9 0° | 5.45
4: C1-O2-C3-C4 -177°; O2-C3-C4-C5 172°; C3-C4-C5-C6 -74°; C4-C5-C6-O7 -4°; C3-C4-C8-C9 2° | 5.52
5: C1-O2-C3-C4 177°; O2-C3-C4-C5 177°; C3-C4-C5-C6 -162°; C4-C5-C6-O7 13°; C3-C4-C8-C9 123° | 6.00